Conformers, calculated (gas phase, atoms numbered as in the SMILES, hydrogens last, ±0.1 kcal/mol)

CC(C)S[C@@H]1N[C@@H](NC(=O)O)NC[C@H]1[C@@H](N)C#N:

conformer	shape	relative energy (kcal/mol)
1	C1-C2-S4-C5 -60°; C2-S4-C5-N6 -51°; N6-C7-N8-C9 -64°; C7-N8-C9-O10 12°; N8-C9-O11-H30 -178°; S4 on C5 axial; N8 on C7 equatorial; C15 on C14 axial; hydrogen bond N6-H···O10 2.20 Å; hydrogen bond N12-H···N16 2.25 Å	0.00
2	C1-C2-S4-C5 -177°; C2-S4-C5-N6 -96°; N6-C7-N8-C9 -72°; C7-N8-C9-O10 -166°; N8-C9-O11-H30 179°; S4 on C5 axial; N8 on C7 equatorial; C15 on C14 axial	5.52
3	C1-C2-S4-C5 -67°; C2-S4-C5-N6 -80°; N6-C7-N8-C9 -176°; C7-N8-C9-O10 -13°; N8-C9-O11-H30 179°; S4 on C5 equatorial; N8 on C7 axial; C15 on C14 equatorial; hydrogen bond N12-H···O10 2.24 Å	5.61
4	C1-C2-S4-C5 64°; C2-S4-C5-N6 -90°; N6-C7-N8-C9 -73°; C7-N8-C9-O10 162°; N8-C9-O11-H30 -179°; S4 on C5 equatorial; N8 on C7 axial; C15 on C14 equatorial	7.45
5	C1-C2-S4-C5 175°; C2-S4-C5-N6 87°; N6-C7-N8-C9 -168°; C7-N8-C9-O10 165°; N8-C9-O11-H30 -179°; S4 on C5 equatorial; N8 on C7 axial; C15 on C14 equatorial	9.66

CC(C)SCOc1nnoc1Cl:

conformer	shape	relative energy (kcal/mol)
1	C1-C2-S4-C5 -163°; C2-S4-C5-O6 66°; S4-C5-O6-C7 64°; C5-O6-C7-N8 66°	0.00
2	C1-C2-S4-C5 57°; C2-S4-C5-O6 74°; S4-C5-O6-C7 63°; C5-O6-C7-N8 39°	0.88
3	C1-C2-S4-C5 -55°; C2-S4-C5-O6 -90°; S4-C5-O6-C7 68°; C5-O6-C7-N8 51°	1.14
4	C1-C2-S4-C5 -66°; C2-S4-C5-O6 -59°; S4-C5-O6-C7 -54°; C5-O6-C7-N8 108°	1.36
5	C1-C2-S4-C5 -70°; C2-S4-C5-O6 -70°; S4-C5-O6-C7 179°; C5-O6-C7-N8 10°	2.38

CC(C)Sc1cc(Br)cc(F)n1:

conformer	shape	relative energy (kcal/mol)
1	C1-C2-S4-C5 163°; C2-S4-C5-C6 175°	0.00
2	C1-C2-S4-C5 -65°; C2-S4-C5-C6 179°	1.99

CC(C)Sc1cc2n[nH]cc2c(O)n1:

conformer	shape	relative energy (kcal/mol)
1	C1-C2-S4-C5 -174°; C2-S4-C5-C6 -146°; C11-C12-O13-H25 -179°	0.00
2	C1-C2-S4-C5 45°; C2-S4-C5-C6 -128°; C11-C12-O13-H25 -178°	2.00